## Geometry (computed, gas phase, Å, at the energy minimum)

38
C12H17F3N4OS
C -0.1779 -0.6784 -0.7966
N -2.8800 1.3662 -4.0797
H 2.0872 -3.5853 1.0969
H 0.7576 1.2539 -1.0003
H 0.1103 -0.8162 -1.8366
F -1.6091 0.4040 3.7932
H -2.0655 1.2252 0.1106
C -1.2933 1.6377 -0.5400
F -0.2372 2.0163 3.3919
H 0.9632 1.6723 1.3708
H 0.1309 -2.0841 0.8321
H 2.3747 -0.0966 0.3879
S -3.3378 1.1854 -2.4730
C 2.5928 -3.0148 0.3016
H 1.5568 -4.0445 -1.8416
C -0.0224 0.7974 -0.3869
C -1.0582 3.0778 -0.1708
C -0.4748 0.7154 3.1866
C -1.7653 1.5615 -1.9640
H 3.2433 -2.2777 0.7654
C 0.7490 -1.4888 0.1395
H 0.3146 -4.0306 -0.5723
N 1.6457 -2.3721 -0.5969
C 1.5008 -0.4275 0.9542
H -2.3576 3.1528 1.4858
O -0.5963 0.4078 1.8935
N -1.6448 1.6831 -4.1626
H 1.8278 -0.7709 1.9309
H 3.2139 -3.7029 -0.2688
F 0.5162 0.0516 3.7961
H -1.4454 4.7122 1.0961
H -1.2151 -0.9999 -0.6882
C 0.5282 0.7349 1.0315
H -0.3538 3.6152 -0.7962
N -0.9814 1.8015 -2.9869
C -1.6529 3.6799 0.8562
H 0.1760 -2.9580 -1.9790
C 0.8797 -3.4038 -1.2803

Structure: C=C[C@@H](c1nnns1)[C@@H]1C[C@@H](N(C)C)C[C@@H]1OC(F)(F)F